Conformers (calculated, gas phase, atoms numbered as in the SMILES, hydrogens last, ±0.1 kcal/mol)

CP(C)C[C@](C)(CS)c1ccccc1

conformer: shape | ΔE (kcal/mol)
1: C1-P2-C4-C5 -175°; P2-C4-C5-C6 171°; C4-C5-C7-S8 55°; C5-C7-S8-H28 -86°; C4-C5-C9-C10 121° | 0.00
2: C1-P2-C4-C5 164°; P2-C4-C5-C6 55°; C4-C5-C7-S8 -178°; C5-C7-S8-H28 63°; C4-C5-C9-C10 -117° | 0.46
3: C1-P2-C4-C5 99°; P2-C4-C5-C6 61°; C4-C5-C7-S8 -63°; C5-C7-S8-H28 -66°; C4-C5-C9-C10 -3° | 0.63
4: C1-P2-C4-C5 -166°; P2-C4-C5-C6 -177°; C4-C5-C7-S8 180°; C5-C7-S8-H28 -78°; C4-C5-C9-C10 -77° | 0.82
5: C1-P2-C4-C5 -161°; P2-C4-C5-C6 -58°; C4-C5-C7-S8 -62°; C5-C7-S8-H28 -65°; C4-C5-C9-C10 14° | 1.34

CP(C)C[C@H](N)c1nnns1

1: C1-P2-C4-C5 -170°; P2-C4-C5-N6 54°; C4-C5-N6-H21 83°; C4-C5-C7-N8 -49° | 0.00
2: C1-P2-C4-C5 102°; P2-C4-C5-N6 -60°; C4-C5-N6-H21 59°; C4-C5-C7-N8 -83° | 1.07
3: C1-P2-C4-C5 -90°; P2-C4-C5-N6 58°; C4-C5-N6-H21 168°; C4-C5-C7-N8 -75° | 1.12
4: C1-P2-C4-C5 157°; P2-C4-C5-N6 54°; C4-C5-N6-H21 172°; C4-C5-C7-N8 -131° | 1.40

CP(C)C[C@](O)([C@H]1C[C@H]([C@H](O)CN)[C@@H]1O)[C@@]1(S)CC[C@@H](Br)C1

1: C1-P2-C4-C5 104°; P2-C4-C5-O6 -175°; C4-C5-O6-H31 -119°; C4-C5-C7-C8 -40°; C8-C9-C10-O11 -158°; hydrogen bond O6-H···O15 2.10 Å; hydrogen bond O11-H···N13 2.15 Å; hydrogen bond O15-H···O11 1.91 Å | 0.00
2: C1-P2-C4-C5 174°; P2-C4-C5-O6 -68°; C4-C5-O6-H31 86°; C4-C5-C7-C8 59°; C8-C9-C10-O11 -56°; hydrogen bond O11-H···N13 1.97 Å; hydrogen bond N13-H···O15 2.23 Å; hydrogen bond O15-H···O11 2.12 Å | 0.14
3: C1-P2-C4-C5 -93°; P2-C4-C5-O6 23°; C4-C5-O6-H31 -53°; C4-C5-C7-C8 68°; C8-C9-C10-O11 -167°; hydrogen bond O15-H···O11 1.98 Å | 0.17
4: C1-P2-C4-C5 -179°; P2-C4-C5-O6 -69°; C4-C5-O6-H31 156°; C4-C5-C7-C8 55°; C8-C9-C10-O11 -57°; hydrogen bond O11-H···O15 2.03 Å | 3.65
5: C1-P2-C4-C5 105°; P2-C4-C5-O6 172°; C4-C5-O6-H31 -33°; C4-C5-C7-C8 53°; C8-C9-C10-O11 -152°; hydrogen bond O15-H···O11 1.85 Å | 4.65

CP(C)C[C@](O)([C@H]1C[C@H]([C@@H](O)CN)[C@H]1O)[C@@]1(S)CC[C@@H](Br)C1

1: C1-P2-C4-C5 171°; P2-C4-C5-O6 -70°; C4-C5-O6-H31 -150°; C4-C5-C7-C8 50°; C8-C9-C10-O11 -49°; hydrogen bond O6-H···O15 1.83 Å; hydrogen bond O11-H···N13 2.14 Å | 0.00
2: C1-P2-C4-C5 176°; P2-C4-C5-O6 29°; C4-C5-O6-H31 -153°; C4-C5-C7-C8 57°; C8-C9-C10-O11 62°; hydrogen bond O6-H···O15 1.82 Å; hydrogen bond O11-H···N13 2.19 Å | 2.13
3: C1-P2-C4-C5 -107°; P2-C4-C5-O6 -53°; C4-C5-O6-H31 -144°; C4-C5-C7-C8 52°; C8-C9-C10-O11 -45°; hydrogen bond O6-H···O15 1.88 Å; hydrogen bond O11-H···N13 2.13 Å | 3.67
4: C1-P2-C4-C5 178°; P2-C4-C5-O6 -65°; C4-C5-O6-H31 -145°; C4-C5-C7-C8 50°; C8-C9-C10-O11 64°; hydrogen bond O6-H···O15 1.81 Å; hydrogen bond O11-H···N13 2.18 Å | 3.83
5: C1-P2-C4-C5 164°; P2-C4-C5-O6 -173°; C4-C5-O6-H31 -156°; C4-C5-C7-C8 57°; C8-C9-C10-O11 60°; hydrogen bond O6-H···O15 1.92 Å | 5.52

CP(C)C[C@]1(CCO)[C@H](O)CCS[C@H]1CNc1cccs1

1: C1-P2-C4-C5 166°; P2-C4-C5-C6 -50°; C4-C5-C6-C7 -45°; C5-C6-C7-O8 -84°; C6-C7-O8-H34 178°; C4 on C5 axial; C6 on C5 equatorial; O10 on C9 equatorial; C15 on C14 axial; hydrogen bond O10-H···O8 1.79 Å | 0.00
2: C1-P2-C4-C5 -96°; P2-C4-C5-C6 -54°; C4-C5-C6-C7 -154°; C5-C6-C7-O8 84°; C6-C7-O8-H34 -177°; C4 on C5 axial; C6 on C5 equatorial; O10 on C9 equatorial; C15 on C14 axial; hydrogen bond O10-H···O8 1.86 Å | 0.68
3: C1-P2-C4-C5 99°; P2-C4-C5-C6 -53°; C4-C5-C6-C7 -161°; C5-C6-C7-O8 86°; C6-C7-O8-H34 -169°; C4 on C5 axial; C6 on C5 equatorial; O10 on C9 equatorial; C15 on C14 axial; hydrogen bond O10-H···O8 1.89 Å | 1.63
4: C1-P2-C4-C5 90°; P2-C4-C5-C6 179°; C4-C5-C6-C7 39°; C5-C6-C7-O8 -82°; C6-C7-O8-H34 -173°; C4 on C5 equatorial; C6 on C5 axial; O10 on C9 axial; C15 on C14 equatorial | 2.81
5: C1-P2-C4-C5 90°; P2-C4-C5-C6 -41°; C4-C5-C6-C7 -71°; C5-C6-C7-O8 162°; C6-C7-O8-H34 57°; C4 on C5 equatorial; C6 on C5 axial; O10 on C9 axial; C15 on C14 equatorial | 5.35

CP(C)C[C@]1(CCO)[C@@H](CNc2cccs2)SCC[C@H]1O

1: C1-P2-C4-C5 106°; P2-C4-C5-C6 173°; C4-C5-C6-C7 63°; C5-C6-C7-O8 78°; C6-C7-O8-H34 -72°; C4 on C5 equatorial; C6 on C5 axial; C10 on C9 equatorial; O21 on C20 equatorial; hydrogen bond O8-H···O21 1.88 Å | 0.00
2: C1-P2-C4-C5 -158°; P2-C4-C5-C6 177°; C4-C5-C6-C7 69°; C5-C6-C7-O8 -174°; C6-C7-O8-H34 61°; C4 on C5 equatorial; C6 on C5 axial; C10 on C9 equatorial; O21 on C20 equatorial | 1.53
3: C1-P2-C4-C5 -110°; P2-C4-C5-C6 -53°; C4-C5-C6-C7 101°; C5-C6-C7-O8 -52°; C6-C7-O8-H34 -35°; C4 on C5 equatorial; C6 on C5 axial; C10 on C9 equatorial; O21 on C20 equatorial; hydrogen bond O21-H···O8 1.77 Å | 2.23
4: C1-P2-C4-C5 91°; P2-C4-C5-C6 -67°; C4-C5-C6-C7 -75°; C5-C6-C7-O8 55°; C6-C7-O8-H34 71°; C4 on C5 equatorial; C6 on C5 axial; C10 on C9 equatorial; O21 on C20 equatorial | 2.33
5: C1-P2-C4-C5 -160°; P2-C4-C5-C6 178°; C4-C5-C6-C7 39°; C5-C6-C7-O8 -84°; C6-C7-O8-H34 178°; C4 on C5 equatorial; C6 on C5 axial; C10 on C9 equatorial; O21 on C20 equatorial | 2.56